Acidities of CC(=O)CC=CC(=O)CO (computed, isolated molecules, 298.15 K, ±0.5 kcal/mol)

ion formed	atom	deprotonation enthalpy (kcal/mol)
CC(=O)[CH-]C=CC(=O)CO	C	328.3
CC(=O)CC=CC(=O)[CH-]O	C	345.8
[CH2-]C(=O)CC=CC(=O)CO	C	353.6
CC(=O)CC=CC(=O)C[O-]	O	362.0